## Deprotonation enthalpies of COC(=O)CNC(=O)c1cccc(N)c1, calculated (isolated molecules, 298.15 K, from a machine-learned potential, ±3 kJ/mol)

ion formed: atom, deprotonation enthalpy (kJ/mol)
- COC(=O)C[N-]C(=O)c1cccc(N)c1: N, 1467.9
- COC(=O)[CH-]NC(=O)c1cccc(N)c1: C, 1495.9
- COC(=O)CNC(=O)c1cccc([NH-])c1: N, 1508.6